A distorted molecule: calculated positions (Å) and forces (eV/Å, ±0.009); atoms in the order of the SMILES, hydrogens last

COCC[C@](N)(C#N)OC(F)(F)F:

Energy above the relaxed shape: 0.32 eV

Positions:
C1 2.43 -1.27 1.66
O2 1.76 -0.26 0.86
C3 0.59 0.16 1.47
C4 -0.07 1.22 0.65
C5 -0.53 0.75 -0.77
N6 0.60 0.51 -1.59
C7 -1.41 1.77 -1.40
N8 -2.03 2.63 -1.84
O9 -1.33 -0.44 -0.45
C10 -2.14 -0.94 -1.37
F11 -1.66 -0.86 -2.67
F12 -3.34 -0.34 -1.37
F13 -2.38 -2.21 -1.08
H14 3.27 -1.57 1.15
H15 2.65 -0.84 2.67
H16 1.71 -2.14 1.77
H17 -0.10 -0.67 1.65
H18 0.75 0.59 2.45
H19 0.62 2.10 0.49
H20 -0.99 1.63 1.17
H21 1.31 -0.01 -1.10
H22 0.37 0.18 -2.49

Forces:
C1 -3.34 0.55 1.24
O2 1.06 -0.77 0.41
C3 -1.04 0.01 0.31
C4 -0.80 1.61 -0.94
C5 0.58 0.20 0.55
N6 -0.11 0.74 1.30
C7 0.70 -0.49 0.51
N8 -0.41 0.44 -0.28
O9 0.44 0.07 -0.07
C10 -0.94 -0.45 -1.00
F11 -0.39 -0.09 1.44
F12 0.29 0.14 -0.26
F13 0.39 0.07 -0.25
H14 1.86 -0.53 -0.98
H15 -0.01 -0.43 -0.75
H16 0.98 0.94 0.02
H17 0.11 -0.13 -0.22
H18 0.46 0.16 0.40
H19 -0.60 -0.84 0.17
H20 1.00 -0.57 -0.36
H21 -0.01 -0.09 -0.08
H22 -0.22 -0.54 -1.17

Bond to hydrogen, length, relaxed length, force on H away from its neighbour:
C1–H14 1.03 1.08 2.16
C1–H15 1.12 1.10 -0.84
C1–H16 1.13 1.09 -1.34
C3–H17 1.09 1.09 -0.01
C3–H18 1.08 1.09 0.49
C4–H19 1.13 1.08 -1.04
C4–H20 1.13 1.09 -1.18
N6–H21 1.01 1.02 0.00
N6–H22 0.99 1.00 1.30